# Geometry (computed, gas phase, Å, at the energy minimum)

## O[C@H]1C=CCC[C@H]1C1CCC1, C10H16O

Rotational constants (GHz): 2.109, 0.737, 0.613

27
O[C@H]1C=CCC[C@H]1C1CCC1 C10H16O
H 1.123 -0.289 -0.553
C -0.134 -2.811 1.745
H -1.531 -2.682 -0.043
H -1.000 -2.942 2.391
C 0.458 1.455 0.481
H -0.490 1.925 0.765
H -2.207 1.434 -0.827
H -0.683 1.486 -3.260
H 0.511 -3.682 1.835
H 0.415 -0.946 2.919
C 1.216 2.364 -0.478
C 0.501 -1.416 1.941
H 1.251 3.387 -0.099
C -0.259 1.426 -2.265
O -2.103 0.503 -1.033
H 1.025 1.314 1.402
H -1.348 -0.539 1.195
C -0.732 0.299 -1.395
C -0.560 -2.366 0.329
H 0.206 -2.619 -0.407
C -0.400 -0.901 0.794
C 0.172 0.110 -0.174
C 0.606 2.356 -1.849
H -0.741 -0.630 -1.968
H 1.549 -1.416 1.635
H 2.258 2.034 -0.553
H 0.899 3.145 -2.531

## O[C@H]1C=CCC[C@@H]1C1CCC1, C10H16O

Rotational constants (GHz): 2.018, 0.767, 0.586

27
O[C@H]1C=CCC[C@@H]1C1CCC1 C10H16O
H 0.333 3.088 0.054
H -1.218 -2.837 0.004
H -2.123 -1.428 0.576
C 0.252 1.193 -2.429
H -0.749 -0.117 2.491
C 1.188 1.112 0.222
H 1.254 1.232 1.304
C -0.916 -2.277 2.190
C 0.022 -1.062 0.684
C 0.006 0.213 -0.131
C 0.016 -0.060 -1.633
H 0.804 -0.787 -1.852
H 0.920 -1.638 0.437
H -1.761 -2.375 2.868
H 0.798 -0.923 2.821
C -0.110 -0.961 2.222
H -0.921 0.759 0.096
H 2.022 3.016 -0.376
H -0.261 -3.139 2.312
H -1.891 -0.063 -2.006
C -1.205 -2.003 0.700
C 0.703 2.334 -1.902
H 2.110 0.618 -0.100
C 1.080 2.472 -0.457
H 0.014 1.131 -3.484
H 0.812 3.205 -2.537
O -1.179 -0.704 -2.073

## CO/C=C/COO, C4H8O3

Rotational constants (GHz): 6.229, 1.201, 1.149

15
CO/C=C/COO C4H8O3
H 0.803 -2.024 1.031
C 0.784 -1.714 -0.014
H 0.856 2.445 -0.580
C 0.000 0.427 0.902
H -0.493 3.472 -0.037
H -0.145 -0.045 1.864
O -1.379 -2.510 -0.004
H 0.611 0.198 -1.113
H 1.741 -1.958 -0.476
O -0.339 1.730 0.953
C -0.184 2.456 -0.253
H -0.813 2.037 -1.040
C 0.468 -0.262 -0.145
H -1.781 -1.707 -0.358
O -0.131 -2.543 -0.730

## C[C@H](CNN)c1nc(S(C)(=O)=O)sc1O, C7H13N3O3S2

Rotational constants (GHz): 1.057, 0.267, 0.230

28
C[C@H](CNN)c1nc(S(C)(=O)=O)sc1O C7H13N3O3S2
C 0.266 -0.879 -2.080
O 1.582 -3.042 -2.702
N 0.697 -0.633 -0.878
H 3.124 -0.720 -2.479
H -0.516 0.049 3.255
H -1.079 -1.097 2.028
H -2.890 2.486 2.478
H 2.226 0.604 0.954
S -1.280 -0.241 -2.479
H 3.287 -1.343 -4.149
N -2.142 1.900 2.823
H 1.712 0.590 2.647
S 1.195 -1.787 -3.266
H -2.271 1.782 3.823
C -0.210 0.109 -0.171
H -2.928 0.047 2.585
C 0.081 0.550 1.243
H 1.645 -0.887 1.670
N -2.221 0.635 2.157
C 2.648 -0.807 -3.452
O -2.440 1.078 -0.488
O 0.433 -1.735 -4.479
H -0.038 1.636 1.296
H 2.370 0.165 -3.849
C -1.354 0.407 -0.884
C -0.918 -0.039 2.240
C 1.503 0.193 1.654
H -2.481 0.976 0.503

## Fc1ccc(NC(=S)Nc2cccs2)cc1, C11H9FN2S2

Rotational constants (GHz): 0.783, 0.217, 0.185

25
Fc1ccc(NC(=S)Nc2cccs2)cc1 C11H9FN2S2
C -1.702 3.483 1.387
H 1.991 -2.611 1.186
C 0.523 -2.834 -2.874
C -0.496 1.068 0.853
C 1.292 -2.273 -0.759
C -1.236 1.227 2.022
H -1.330 0.405 2.713
C 1.729 -2.272 -3.187
H 0.212 1.993 -0.946
C -1.837 2.448 2.295
H 2.172 -2.161 -4.163
C -0.986 3.344 0.214
H -0.615 -3.233 -1.006
S 1.215 -0.728 2.883
H 0.061 -0.407 -0.478
H -0.152 -3.239 -3.610
H -2.412 2.599 3.196
H -0.901 4.175 -0.469
S 2.564 -1.726 -1.799
N 1.348 -2.073 0.628
C 0.271 -2.834 -1.476
N 0.094 -0.169 0.502
C -0.374 2.124 -0.045
C 0.856 -0.968 1.283
F -2.289 4.662 1.652

## NS(=O)(=O)[C@]12CCC[C@@]1(NS(=O)(=O)c1ncc[nH]1)OCN2, C9H15N5O5S2

Rotational constants (GHz): 0.458, 0.235, 0.195

36
NS(=O)(=O)[C@]12CCC[C@@]1(NS(=O)(=O)c1ncc[nH]1)OCN2 C9H15N5O5S2
S 0.976 1.992 -0.771
H -0.465 2.549 1.450
H 1.857 0.411 0.630
H -0.971 -0.034 1.803
N 2.149 -3.637 0.296
C -1.283 2.460 0.738
C 1.501 -2.452 0.367
C -1.791 0.148 1.109
H -3.297 1.648 0.757
H 1.804 -4.453 -0.181
N -0.152 -0.710 -0.616
H -1.211 0.455 -2.937
C -0.791 1.726 -0.512
C 3.359 -3.472 0.914
C -2.366 1.547 1.314
O -2.304 0.075 -1.221
O 1.346 1.205 -1.916
H 4.077 -4.267 0.993
H -2.216 2.769 -1.502
O -1.079 -2.568 0.729
C 3.382 -2.169 1.331
N 1.629 1.406 0.594
O 1.220 3.397 -0.761
H 2.323 2.033 0.970
S -0.126 -2.287 -0.290
H -2.875 1.102 -2.902
H 4.168 -1.651 1.849
H -2.517 -0.651 1.209
N 2.212 -1.535 0.983
C -1.977 0.926 -2.318
C -1.237 0.210 -0.307
H 0.398 -0.463 -1.435
H -2.574 1.762 2.360
O -0.090 -3.079 -1.477
H -1.619 3.465 0.486
N -1.459 2.141 -1.735